Geometry, computed (gas phase, Å, at the energy minimum):

41
C12H17N5O6S
C -1.6636 -0.3641 -1.5090
H 2.4639 -2.1684 1.6224
C 0.3246 1.3628 2.4313
C 0.1470 -1.2911 0.0327
O -0.2641 2.8864 -4.0544
H -1.8169 -2.1251 2.1676
C -0.6031 2.0275 3.4106
H -0.0078 2.5189 4.1757
O -2.1798 -1.0813 0.6459
H 1.5804 -1.7527 3.1076
C 1.4100 1.1190 -4.2059
N -2.9007 -0.1837 -3.3228
N 0.6510 -3.1397 1.8345
O 1.5435 2.2389 -0.7124
H -0.9408 2.2886 -4.3890
H -1.1627 2.7949 2.8792
H -0.6545 -0.4110 2.6973
H 2.1842 0.6024 -3.6382
N 0.4008 1.5130 -0.9185
H 0.0325 -3.5472 3.7487
N 0.0535 0.0700 2.1622
C 0.6850 2.1271 -3.3279
O -2.7771 -0.8344 -2.0813
H 1.5937 2.2404 0.2670
C 1.4810 -1.9605 2.0432
S 0.2466 -3.1290 0.1874
N -1.9434 0.6247 -3.4447
H 0.7144 0.3779 -4.6019
H 1.3934 2.8470 -2.9290
C 0.8770 -0.7384 1.3017
O 1.2578 1.9839 1.9244
H 1.8731 1.6383 -5.0420
H 0.7134 -1.0230 -0.8546
C -1.1217 0.5737 -2.3386
C -1.2983 -0.8960 -0.1686
H -1.2999 1.3323 3.8720
H -0.9656 -4.2439 2.4512
C 0.0345 1.4416 -2.1484
H 1.6782 -0.0872 0.9624
C -0.4280 -3.3566 2.7815
O -1.3113 -2.2765 2.9807
SMILES: CC(=O)N[C@H]1CN(CO)S[C@H]1C(=O)c1onnc1/C(=N/O)[C@@H](C)O

20
C5H10Br2N2S
N -0.5442 0.3503 -0.3074
Br 1.0509 -1.0190 -2.2824
H 1.2307 -2.3244 0.5896
H -0.4129 -1.2265 2.1317
C 0.0817 -0.9115 -0.5268
H -1.8798 -0.8338 -2.8617
H 2.0245 -0.7626 0.3561
C 0.5313 -0.7338 1.8920
N 0.3111 0.7083 1.8263
H -0.6854 -1.6659 -0.6656
H -1.7868 1.8297 -1.0354
H 1.2286 -0.9408 2.6999
S -2.6343 -0.1445 -1.9970
H -0.6525 1.1818 -2.2333
H -0.4927 2.1905 0.6070
C 1.0738 -1.2480 0.5693
Br 1.8579 2.1172 -0.2775
C -1.3076 0.9253 -1.4007
C 0.0283 1.2452 0.5779
H 0.9775 1.2624 2.3379
SMILES: SCN1[C@@H](Br)CCN[C@H]1Br

38
C14H22N2
H 2.6885 0.1064 0.7362
H -0.4859 1.4503 1.9486
H -1.1955 -0.6797 0.9327
C -2.6594 -1.0655 -2.2978
C 0.3698 -0.7950 -0.5351
C 2.0677 -0.6023 1.3107
H -4.5526 -0.4104 -3.0669
H -1.0957 0.8716 -5.2415
H 2.8940 2.4410 3.6436
H -3.5561 0.8376 -4.9574
C -0.3749 -1.7564 -1.4643
H 0.7611 1.6462 0.7079
H -0.0450 1.5278 4.1194
C -1.5388 0.3315 -4.4163
C 1.3653 -1.5429 0.3445
C -0.5791 0.0084 0.3472
C -3.4796 -0.3885 -3.1961
H 2.1070 -2.0525 -0.2748
H 1.4921 2.8475 2.6409
H 0.3492 -0.3348 -3.6507
H -3.1001 -1.6094 -1.4721
C 0.1981 0.9056 1.2978
C -1.2738 -1.0557 -2.4459
H -1.2481 0.6147 -0.2659
N 1.0816 0.0887 2.1250
H 2.7234 -1.1471 1.9864
C -0.7257 -0.3482 -3.5180
N 1.7309 0.7874 3.1907
C 2.2669 2.0915 2.8253
H 0.3600 -2.3553 -2.0086
H 0.9306 -0.0864 -1.1575
H 0.4849 -0.1029 4.5894
H 2.8887 2.0028 1.9367
H 1.3715 1.3245 5.1597
C -2.9212 0.3129 -4.2578
H -0.9627 -2.4492 -0.8567
H 0.8341 -2.3055 0.9203
C 0.8289 0.8915 4.3202
SMILES: CN(C)N1CCC(Cc2ccccc2)CC1